Isomers, computed (isolated molecules, 298.15 K)

C8H8F3N7O4 (±1.3 kJ/mol)

isomer                                              relative enthalpy (kJ/mol)
C[C@@](C(=O)O)(n1cnc(O[C@@H](N)c2nnon2)n1)C(F)(F)F  0.0
C[C@@](C(=O)O)(n1cnc(O[C@H](N)c2nnon2)n1)C(F)(F)F   2.4

C10H11F3Si (±1 kJ/mol)

isomer                          relative enthalpy (kJ/mol)
FC(F)(F)c1ccc(/C=C/C[SiH3])cc1  0.0
FC(F)(F)c1ccc(/C=C\C[SiH3])cc1  5.7

C16H16ClN3O3 (±1.4 kJ/mol)

isomer                                                          relative enthalpy (kJ/mol)
C#C[C@@]12CCCN[C@]1(/C=N/c1cccc([N+](=O)[O-])c1)O[C@@H](Cl)C2   0.0
C#C[C@@]12CCCN[C@@]1(/C=N/c1cccc([N+](=O)[O-])c1)O[C@H](Cl)C2   27.5
C#C[C@@]12CCCN[C@@]1(/C=N\c1cccc([N+](=O)[O-])c1)O[C@H](Cl)C2   47.5
C#C[C@@]12CCCN[C@@]1(/C=N\c1cccc([N+](=O)[O-])c1)O[C@@H](Cl)C2  59.2

C12H16BN5O5 (±4 kJ/mol)

isomer                                          relative enthalpy (kJ/mol)
CCOc1cc(NC(=O)Nc2n[nH]c(B(O)O)n2)ccc1OC         0.0
CN(c1nncc(OC(=O)c2nnco2)c1B(O)O)C(C)(C)C        215.0
CN(c1nnno1)c1cccc(B(O)O)c1C(C)(C)C[N+](=O)[O-]  494.3